**Reaction enthalpies from bond strengths (calculated, isolated molecules, 298.15 K, bond dissociation enthalpies in kcal/mol, ±0.5 kcal/mol)**

NC(=O)c1ncc(CO)cn1 + N (ammonia) -> NC(=O)c1ncc(N)cn1 + CO (methanol): ΔH 5.7 kcal/mol
  broken: C-C in NC(=O)c1ncc(CO)cn1 100.9, N-H in N (ammonia) 107.2
  formed: C-N in NC(=O)c1ncc(N)cn1 106.4, C-H in CO (methanol) 96.0

NC(=O)c1ncc(N)cn1 + F (hydrogen fluoride) -> NF + NC(=O)c1ncccn1: ΔH 58.2 kcal/mol
  broken: N-C in NC(=O)c1ncc(N)cn1 106.4, F-H in F (hydrogen fluoride) 136.3
  formed: N-F in NF 69.7, C-H in NC(=O)c1ncccn1 114.8

NC(=O)c1ncc(O)cn1 + CCl (chloromethane) -> CNC(=O)c1ncc(O)cn1 + Cl (hydrogen chloride): ΔH -2.3 kcal/mol
  broken: N-H in NC(=O)c1ncc(O)cn1 115.5, C-Cl in CCl (chloromethane) 83.6
  formed: N-C in CNC(=O)c1ncc(O)cn1 98.4, H-Cl in Cl (hydrogen chloride) 103.0

NCc1cnc(C2CC2)nc1 + OO (hydrogen peroxide) -> NCc1cnc(O)nc1 + OC1CC1 (hydroxycyclopropane): ΔH -56.9 kcal/mol
  broken: C-C in NCc1cnc(C2CC2)nc1 113.6, O-O in OO (hydrogen peroxide) 50.1
  formed: C-O in NCc1cnc(O)nc1 117.9, C-O in OC1CC1 (hydroxycyclopropane) 102.7